## Computed isomers (gas phase, 298.15 K, ±0.03 eV)

### C16H23ClN4O2

isomer,ΔH relative to the lowest isomer listed (eV)
CC(C)[C@H]1NO[C@](C)(/C=C/c2ncncn2)C[C@@H]2OC[C@H](Cl)[C@@H]21,2.295
Cc1c(C=O)ccn1C[C@H]1CN[C@H]1NC(=O)N[C@@H]1CC[C@@H](Cl)C1,0.206
CCc1cc(NC(=O)[C@H]2[C@H](NC)[C@@]3(N)C[C@H](O)N[C@@H]23)ccc1Cl,0.000

### C9H10OS

isomer,ΔH relative to the lowest isomer listed (eV)
C=Cc1ccc([S@](C)=O)cc1,1.528
C=CCC(=O)Cc1cccs1,1.161
CC(=O)SCc1ccccc1,0.000